Computed effects of one substituent (gas phase, 298.15 K, ±2 kJ/mol):

**Bond dissociation enthalpy**

| substituent | molecule | product | bond dissociation enthalpy (kJ/mol) |
| --- | --- | --- | --- |
| 4-fluorophenyl | Fc1ccc(C2=CCCC2)cc1 | Fc1ccc(C2=[C]CCC2)cc1 + [H] | 474 |
| 4-methylphenyl | Cc1ccc(C2=CCCC2)cc1 | Cc1ccc(C2=[C]CCC2)cc1 + [H] | 474 |
| acetyl | CC(=O)C1=CCCC1 | CC(=O)C1=[C]CCC1 + [H] | 474 |
| tert-butyl | CC(C)(C)C1=CCCC1 | CC(C)(C)C1=[C]CCC1 + [H] | 475 |
| isopropyl | CC(C)C1=CCCC1 | CC(C)C1=[C]CCC1 + [H] | 475 |
| cyclopropyl | C1=C(C2CC2)CCC1 | [C]1=C(C2CC2)CCC1 + [H] | 476 |
| allyl | C=CCC1=CCCC1 | C=CCC1=[C]CCC1 + [H] | 477 |
| mercapto | SC1=CCCC1 | SC1=[C]CCC1 + [H] | 479 |
| ethynyl | C#CC1=CCCC1 | C#CC1=[C]CCC1 + [H] | 481 |
| acetamido | CC(=O)NC1=CCCC1 | CC(=O)NC1=[C]CCC1 + [H] | 483 |
| trifluoromethyl | FC(F)(F)C1=CCCC1 | FC(F)(F)C1=[C]CCC1 + [H] | 483 |
| methylsulfonyl | CS(=O)(=O)C1=CCCC1 | CS(=O)(=O)C1=[C]CCC1 + [H] | 486 |

| substituent | molecule | product | bond dissociation enthalpy (kJ/mol) |
| --- | --- | --- | --- |
| methylthio | CSC1C=C(C#N)C1 | CSC1[CH]C(C#N)=C1 + [H] | 387 |
| amino | N#CC1=CC(N)C1 | N#CC1=CC(N)[CH]1 + [H] | 388 |
| H | N#CC1=CCC1 | N#CC1=CC[CH]1 + [H] | 389 |
| methyl | CC1C=C(C#N)C1 | CC1[CH]C(C#N)=C1 + [H] | 389 |
| 4-pyridyl | N#CC1=CC(c2ccncc2)C1 | N#CC1=CC(c2ccncc2)[CH]1 + [H] | 389 |
| cyclobutyl | N#CC1=CC(C2CCC2)C1 | N#CC1=CC(C2CCC2)[CH]1 + [H] | 389 |
| methoxymethyl | COCC1C=C(C#N)C1 | COCC1[CH]C(C#N)=C1 + [H] | 390 |
| acetyl | CC(=O)C1C=C(C#N)C1 | CC(=O)C1[CH]C(C#N)=C1 + [H] | 392 |
| fluoro | N#CC1=CC(F)C1 | N#CC1=CC(F)[CH]1 + [H] | 393 |

**Deprotonation enthalpy**

| substituent | molecule | product | deprotonation enthalpy (kJ/mol) |
| --- | --- | --- | --- |
| methylsulfonyl | CC(=O)Oc1ccc(S(C)(=O)=O)[nH]1 | CC(=O)Oc1ccc(S(C)(=O)=O)[n-]1 | 1370 |
| bromo | CC(=O)Oc1ccc(Br)[nH]1 | CC(=O)Oc1ccc(Br)[n-]1 | 1402 |
| acetyl | CC(=O)Oc1ccc(C(C)=O)[nH]1 | CC(=O)Oc1ccc(C(C)=O)[n-]1 | 1403 |
| fluoro | CC(=O)Oc1ccc(F)[nH]1 | CC(=O)Oc1ccc(F)[n-]1 | 1405 |
| carbamoyl | CC(=O)Oc1ccc(C(N)=O)[nH]1 | CC(=O)Oc1ccc(C(N)=O)[n-]1 | 1411 |
| formyl | CC(=O)Oc1ccc(C=O)[nH]1 | CC(=O)Oc1ccc(C=O)[n-]1 | 1412 |
| phenyl | CC(=O)Oc1ccc(-c2ccccc2)[nH]1 | CC(=O)Oc1ccc(-c2ccccc2)[n-]1 | 1413 |
| hydroxymethyl | CC(=O)Oc1ccc(CO)[nH]1 | CC(=O)Oc1ccc(CO)[n-]1 | 1421 |
| vinyl | C=Cc1ccc(OC(C)=O)[nH]1 | C=Cc1ccc(OC(C)=O)[n-]1 | 1430 |
| 2-oxopropyl | CC(=O)Cc1ccc(OC(C)=O)[nH]1 | CC(=O)Cc1ccc(OC(C)=O)[n-]1 | 1431 |
| cyclopropyl | CC(=O)Oc1ccc(C2CC2)[nH]1 | CC(=O)Oc1ccc(C2CC2)[n-]1 | 1444 |
| H | CC(=O)Oc1ccc[nH]1 | CC(=O)Oc1ccc[n-]1 | 1447 |